# Isomers (computed, isolated molecules, 298.15 K, ±1.2 kJ/mol)

## C16H25N5O2

| isomer | ΔH relative to the lowest isomer listed (kJ/mol) |
| --- | --- |
| CC(=O)Nc1c[nH]cc1NC(=O)[C@@H]1CC[C@@H]2CCNC[C@]2(N)C1 | 15.8 |
| CC(=O)Nc1c[nH]cc1NC(=O)[C@@H]1CC[C@H]2CCNC[C@@]2(N)C1 | 12.7 |
| CC(=O)Nc1c[nH]cc1NC(=O)[C@@H]1CC[C@@H]2CCNC[C@@]2(N)C1 | 2.4 |
| CC(=O)Nc1c[nH]cc1NC(=O)[C@@H]1CC[C@H]2CCNC[C@]2(N)C1 | 0.0 |

## C10H10FN

| isomer | ΔH relative to the lowest isomer listed (kJ/mol) |
| --- | --- |
| F/C=C\C=N/Cc1ccccc1 | 15.8 |
| F/C=C/C=N\Cc1ccccc1 | 13.9 |
| F/C=C\C=N\Cc1ccccc1 | 0.2 |
| F/C=C/C=N/Cc1ccccc1 | 0.0 |